Bonds broken and formed, computed (isolated molecules, 298.15 K, bond dissociation enthalpies in kcal/mol, ±0.6 kcal/mol)

CN(C)c1ccc2nc(C(F)(F)F)[nH]c2c1 + methane (C) → CC(F)(F)F + CN(C)c1ccc2nc[nH]c2c1; broken C-C in CN(C)c1ccc2nc(C(F)(F)F)[nH]c2c1 110.9, C-H in methane (C) 104.7; formed C-C in CC(F)(F)F 102.9, C-H in CN(C)c1ccc2nc[nH]c2c1 114.9; ΔH 215.6 - 217.8 = -2.2 kcal/mol